Calculated positions (Å), relaxed molecules. Atoms in the order of the SMILES, hydrogens last

| atom | x (Å) | y (Å) | z (Å) |
| --- | --- | --- | --- |
| C1 | 1.956 | -3.797 | -2.104 |
| O2 | 1.106 | -2.654 | -1.985 |
| C3 | 1.214 | -1.998 | -0.831 |
| C4 | 0.461 | -0.833 | -0.518 |
| C5 | 0.914 | -0.549 | 0.727 |
| O6 | 0.652 | 0.409 | 1.615 |
| C7 | -0.353 | 1.299 | 1.234 |
| C8 | -1.681 | 0.927 | 1.369 |
| C9 | -2.668 | 1.844 | 1.029 |
| C10 | -2.322 | 3.110 | 0.566 |
| C11 | -0.982 | 3.462 | 0.442 |
| C12 | 0.016 | 2.552 | 0.776 |
| O13 | 1.828 | -1.418 | 1.148 |
| N14 | 2.028 | -2.373 | 0.122 |
| H15 | 1.754 | -4.208 | -3.086 |
| H16 | 2.999 | -3.504 | -2.016 |
| H17 | 1.722 | -4.525 | -1.328 |
| H18 | -0.266 | -0.320 | -1.115 |
| H19 | -1.926 | -0.059 | 1.736 |
| H20 | -3.709 | 1.572 | 1.134 |
| H21 | -3.093 | 3.820 | 0.307 |
| H22 | -0.710 | 4.445 | 0.086 |
| H23 | 1.064 | 2.801 | 0.691 |

Bonds of each atom but hydrogen, with their lengths:
C1: O2 1.429, H15 1.084, H16 1.087, H17 1.089
O2: C1 1.429, C3 1.332
C3: O2 1.332, C4 1.422, N14 1.308
C4: C3 1.422, C5 1.355, H18 1.071
C5: C4 1.355, O6 1.332, O13 1.330
O6: C5 1.332, C7 1.395
C7: O6 1.395, C8 1.386, C12 1.384
C8: C7 1.386, C9 1.389, H19 1.080
C9: C8 1.389, C10 1.392, H20 1.081
C10: C9 1.392, C11 1.391, H21 1.080
C11: C10 1.391, C12 1.391, H22 1.080
C12: C7 1.384, C11 1.391, H23 1.081
O13: C5 1.330, N14 1.416
N14: C3 1.308, O13 1.416

Aromatic bonds: C3:C4, C3:N14, C4:C5, C5:O13, C7:C8, C7:C12, C8:C9, C9:C10, C10:C11, C11:C12, O13:N14

SMILES: COc1cc(Oc2ccccc2)on1

| atom | x (Å) | y (Å) | z (Å) |
| --- | --- | --- | --- |
| C1 | -3.578 | 0.805 | -1.283 |
| C2 | -2.531 | 0.253 | -1.051 |
| C3 | -1.332 | -0.461 | -0.750 |
| N4 | -0.183 | 0.069 | -0.917 |
| C5 | 0.924 | -0.768 | -0.625 |
| O6 | 1.057 | -1.865 | -1.108 |
| C7 | 1.953 | -0.110 | 0.261 |
| C8 | 1.336 | 0.608 | 1.443 |
| Cl9 | 0.408 | -0.537 | 2.457 |
| H10 | -4.489 | 1.307 | -1.497 |
| H11 | -1.442 | -1.476 | -0.367 |
| H12 | 2.657 | -0.873 | 0.582 |
| H13 | 2.486 | 0.626 | -0.347 |
| H14 | 0.640 | 1.376 | 1.123 |
| H15 | 2.098 | 1.044 | 2.080 |

Bonds of each atom but hydrogen, with their lengths:
C1: C2 1.206, H10 1.062
C2: C1 1.206, C3 1.428
C3: C2 1.428, N4 1.276, H11 1.090
N4: C3 1.276, C5 1.418
C5: N4 1.418, O6 1.206, C7 1.509
O6: C5 1.206
C7: C5 1.509, C8 1.514, H12 1.087, H13 1.093
C8: C7 1.514, Cl9 1.789, H14 1.085, H15 1.085
Cl9: C8 1.789

Double bonds: C3=N4, C5=O6
Triple bond: C1#C2

SMILES: C#C/C=N/C(=O)CCCl

| atom | x (Å) | y (Å) | z (Å) |
| --- | --- | --- | --- |
| C1 | -1.564 | 2.857 | 0.723 |
| C2 | -1.663 | 1.701 | -0.270 |
| C3 | -2.971 | 0.935 | -0.083 |
| C4 | -0.467 | 0.784 | -0.165 |
| C5 | 0.407 | 0.628 | -1.239 |
| C6 | 1.516 | -0.210 | -1.154 |
| C7 | 1.746 | -0.903 | 0.022 |
| S8 | 3.186 | -1.959 | 0.125 |
| C9 | 2.293 | -3.512 | -0.048 |
| O10 | 3.950 | -1.779 | -1.131 |
| C11 | 0.900 | -0.753 | 1.117 |
| C12 | -0.204 | 0.082 | 1.016 |
| H13 | -0.644 | 3.422 | 0.581 |
| H14 | -1.576 | 2.486 | 1.749 |
| H15 | -2.409 | 3.535 | 0.604 |
| H16 | -1.656 | 2.120 | -1.279 |
| H17 | -3.057 | 0.122 | -0.803 |
| H18 | -3.029 | 0.506 | 0.917 |
| H19 | -3.824 | 1.601 | -0.211 |
| H20 | 0.220 | 1.172 | -2.156 |
| H21 | 2.209 | -0.329 | -1.977 |
| H22 | 1.596 | -3.622 | 0.781 |
| H23 | 1.770 | -3.494 | -1.002 |
| H24 | 3.036 | -4.307 | -0.030 |
| H25 | 1.103 | -1.277 | 2.043 |
| H26 | -0.862 | 0.194 | 1.868 |

Bonds of each atom but hydrogen, with their lengths:
C1: C2 1.527, H13 1.089, H14 1.091, H15 1.090
C2: C1 1.527, C3 1.527, C4 1.511, H16 1.093
C3: C2 1.527, H17 1.089, H18 1.090, H19 1.090
C4: C2 1.511, C5 1.393, C12 1.399
C5: C4 1.393, C6 1.393, H20 1.082
C6: C5 1.393, C7 1.384, H21 1.082
C7: C6 1.384, S8 1.789, C11 1.392
S8: C7 1.789, C9 1.800, O10 1.481
C9: S8 1.800, H22 1.089, H23 1.088, H24 1.088
O10: S8 1.481
C11: C7 1.392, C12 1.388, H25 1.083
C12: C4 1.399, C11 1.388, H26 1.082

Double bond: S8=O10
Aromatic bonds: C4:C5, C4:C12, C5:C6, C6:C7, C7:C11, C11:C12

SMILES: CC(C)c1ccc([S@@](C)=O)cc1

| atom | x (Å) | y (Å) | z (Å) |
| --- | --- | --- | --- |
| C1 | 0.411 | 2.381 | -4.763 |
| C2 | -0.431 | 1.678 | -3.741 |
| O3 | -1.474 | 1.116 | -3.967 |
| O4 | 0.135 | 1.745 | -2.523 |
| C5 | -0.594 | 1.083 | -1.449 |
| C6 | -0.318 | -0.385 | -1.478 |
| C7 | 0.212 | -1.041 | -0.446 |
| C8 | 0.564 | -0.404 | 0.862 |
| C9 | -0.219 | -1.051 | 2.002 |
| C10 | 0.059 | -2.532 | 2.346 |
| C11 | -0.108 | -2.165 | 3.837 |
| C12 | 0.156 | -0.692 | 3.458 |
| C13 | 0.354 | 1.077 | 0.846 |
| C14 | -0.164 | 1.745 | -0.184 |
| H15 | 1.352 | 1.846 | -4.880 |
| H16 | 0.644 | 3.389 | -4.427 |
| H17 | -0.118 | 2.409 | -5.709 |
| H18 | -1.653 | 1.266 | -1.642 |
| H19 | -0.580 | -0.903 | -2.390 |
| H20 | 0.378 | -2.109 | -0.526 |
| H21 | 1.624 | -0.599 | 1.069 |
| H22 | -1.288 | -0.896 | 1.839 |
| H23 | 1.095 | -2.789 | 2.119 |
| H24 | -0.598 | -3.289 | 1.925 |
| H25 | -1.137 | -2.309 | 4.165 |
| H26 | 0.562 | -2.633 | 4.554 |
| H27 | -0.419 | 0.082 | 3.961 |
| H28 | 1.219 | -0.452 | 3.530 |
| H29 | 0.629 | 1.616 | 1.745 |
| H30 | -0.297 | 2.818 | -0.135 |

Bonds of each atom but hydrogen, with their lengths:
C1: C2 1.499, H15 1.089, H16 1.088, H17 1.084
C2: C1 1.499, O3 1.206, O4 1.345
O3: C2 1.206
O4: C2 1.345, C5 1.457
C5: O4 1.457, C6 1.494, C14 1.491, H18 1.092
C6: C5 1.494, C7 1.333, H19 1.081
C7: C6 1.333, C8 1.497, H20 1.084
C8: C7 1.497, C9 1.527, C13 1.496, H21 1.097
C9: C8 1.527, C10 1.546, C12 1.546, H22 1.092
C10: C9 1.546, C11 1.545, H23 1.091, H24 1.087
C11: C10 1.545, C12 1.544, H25 1.090, H26 1.087
C12: C9 1.546, C11 1.544, H27 1.088, H28 1.092
C13: C8 1.496, C14 1.332, H29 1.084
C14: C5 1.491, C13 1.332, H30 1.082

Double bonds: C2=O3, C6=C7, C13=C14

SMILES: CC(=O)O[C@H]1C=C[C@H](C2CCC2)C=C1

| atom | x (Å) | y (Å) | z (Å) |
| --- | --- | --- | --- |
| C1 | 1.834 | -1.033 | 2.048 |
| Si2 | 1.851 | 0.024 | 0.507 |
| C3 | 0.871 | 1.595 | 0.753 |
| C4 | 3.615 | 0.448 | 0.070 |
| C5 | 1.196 | -0.940 | -1.000 |
| N6 | 0.044 | -1.439 | -1.247 |
| C7 | -1.002 | -1.313 | -0.244 |
| C8 | -2.153 | -0.528 | -0.792 |
| C9 | -2.971 | 0.336 | -0.117 |
| C10 | -3.998 | 0.879 | -0.939 |
| C11 | -3.931 | 0.416 | -2.221 |
| S12 | -2.623 | -0.671 | -2.438 |
| H13 | 2.310 | -0.497 | 2.872 |
| H14 | 2.389 | -1.959 | 1.890 |
| H15 | 0.826 | -1.298 | 2.364 |
| H16 | 1.305 | 2.185 | 1.562 |
| H17 | 0.889 | 2.203 | -0.152 |
| H18 | -0.173 | 1.402 | 0.999 |
| H19 | 3.660 | 1.063 | -0.830 |
| H20 | 4.094 | 1.003 | 0.878 |
| H21 | 4.204 | -0.452 | -0.112 |
| H22 | 1.913 | -1.078 | -1.816 |
| H23 | -0.673 | -0.839 | 0.686 |
| H24 | -1.329 | -2.327 | -0.001 |
| H25 | -2.843 | 0.570 | 0.929 |
| H26 | -4.741 | 1.582 | -0.595 |
| H27 | -4.566 | 0.669 | -3.052 |

Bonds of each atom but hydrogen, with their lengths:
C1: Si2 1.869, H13 1.092, H14 1.091, H15 1.089
Si2: C1 1.869, C3 1.868, C4 1.866, C5 1.905
C3: Si2 1.868, H16 1.091, H17 1.090, H18 1.090
C4: Si2 1.866, H19 1.091, H20 1.091, H21 1.091
C5: Si2 1.905, N6 1.279, H22 1.095
N6: C5 1.279, C7 1.455
C7: N6 1.455, C8 1.497, H23 1.094, H24 1.093
C8: C7 1.497, C9 1.368, S12 1.718
C9: C8 1.368, C10 1.423, H25 1.079
C10: C9 1.423, C11 1.365, H26 1.079
C11: C10 1.365, S12 1.715, H27 1.076
S12: C8 1.718, C11 1.715

Double bond: C5=N6
Aromatic bonds: C8:C9, C8:S12, C9:C10, C10:C11, C11:S12

SMILES: C[Si](C)(C)/C=N\Cc1cccs1

| atom | x (Å) | y (Å) | z (Å) |
| --- | --- | --- | --- |
| C1 | -1.694 | -0.278 | -0.546 |
| C2 | -0.749 | 0.582 | -0.142 |
| B3 | 0.691 | 0.128 | 0.222 |
| O4 | 1.572 | 1.086 | 0.640 |
| O5 | 1.006 | -1.200 | 0.109 |
| H6 | -2.696 | 0.043 | -0.794 |
| H7 | -1.478 | -1.334 | -0.636 |
| H8 | -1.003 | 1.632 | -0.065 |
| H9 | 2.451 | 0.771 | 0.855 |
| H10 | 1.901 | -1.429 | 0.358 |

Bonds of each atom but hydrogen, with their lengths:
C1: C2 1.340, H6 1.081, H7 1.082
C2: C1 1.340, B3 1.553, H8 1.083
B3: C2 1.553, O4 1.367, O5 1.370
O4: B3 1.367, H9 0.958
O5: B3 1.370, H10 0.957

Double bond: C1=C2

SMILES: C=CB(O)O

| atom | x (Å) | y (Å) | z (Å) |
| --- | --- | --- | --- |
| C1 | 2.396 | 0.691 | -0.896 |
| C2 | 0.930 | 1.070 | -1.094 |
| C3 | 0.042 | 0.498 | -0.022 |
| C4 | -0.680 | 1.308 | 0.760 |
| C5 | -1.535 | 0.861 | 1.889 |
| F6 | -1.320 | 1.670 | 2.966 |
| F7 | -2.859 | 0.997 | 1.573 |
| C8 | 0.053 | -0.988 | 0.109 |
| C9 | -0.403 | -1.828 | -1.056 |
| C10 | -1.214 | -1.793 | 0.207 |
| H11 | 2.758 | 1.038 | 0.072 |
| H12 | 3.016 | 1.140 | -1.670 |
| H13 | 2.532 | -0.388 | -0.943 |
| H14 | 0.824 | 2.155 | -1.109 |
| H15 | 0.597 | 0.697 | -2.065 |
| H16 | -0.661 | 2.380 | 0.608 |
| H17 | -1.371 | -0.164 | 2.204 |
| H18 | 0.904 | -1.385 | 0.648 |
| H19 | -0.806 | -1.309 | -1.912 |
| H20 | 0.154 | -2.724 | -1.284 |
| H21 | -2.150 | -1.255 | 0.174 |
| H22 | -1.210 | -2.667 | 0.840 |

Bonds of each atom but hydrogen, with their lengths:
C1: C2 1.527, H11 1.090, H12 1.089, H13 1.089
C2: C1 1.527, C3 1.505, H14 1.090, H15 1.092
C3: C2 1.505, C4 1.338, C8 1.492
C4: C3 1.338, C5 1.485, H16 1.083
C5: C4 1.485, F6 1.364, F7 1.368, H17 1.085
F6: C5 1.364
F7: C5 1.368
C8: C3 1.492, C9 1.507, C10 1.504, H18 1.083
C9: C8 1.507, C10 1.501, H19 1.079, H20 1.079
C10: C8 1.504, C9 1.501, H21 1.080, H22 1.079

Double bond: C3=C4

SMILES: CC/C(=C/C(F)F)C1CC1

| atom | x (Å) | y (Å) | z (Å) |
| --- | --- | --- | --- |
| C1 | -2.871 | -4.277 | -0.970 |
| S2 | -1.540 | -3.319 | -0.224 |
| C3 | -2.431 | -1.869 | 0.178 |
| C4 | -1.876 | -0.654 | 0.330 |
| C5 | -0.481 | -0.335 | 0.105 |
| C6 | 0.045 | 0.879 | 0.329 |
| C7 | 1.462 | 1.246 | 0.096 |
| C8 | 2.267 | 1.897 | 1.251 |
| C9 | 2.965 | 2.791 | 0.205 |
| C10 | 1.779 | 2.513 | -0.743 |
| H11 | -3.221 | -3.808 | -1.885 |
| H12 | -3.695 | -4.392 | -0.268 |
| H13 | -2.463 | -5.258 | -1.201 |
| H14 | -3.488 | -2.012 | 0.361 |
| H15 | -2.521 | 0.156 | 0.650 |
| H16 | 0.158 | -1.126 | -0.274 |
| H17 | -0.600 | 1.665 | 0.715 |
| H18 | 2.013 | 0.393 | -0.303 |
| H19 | 2.875 | 1.244 | 1.873 |
| H20 | 1.605 | 2.483 | 1.889 |
| H21 | 3.174 | 3.824 | 0.473 |
| H22 | 3.879 | 2.326 | -0.162 |
| H23 | 0.992 | 3.256 | -0.615 |
| H24 | 1.976 | 2.379 | -1.803 |

Bonds of each atom but hydrogen, with their lengths:
C1: S2 1.802, H11 1.086, H12 1.089, H13 1.087
S2: C1 1.802, C3 1.749
C3: S2 1.749, C4 1.344, H14 1.082
C4: C3 1.344, C5 1.449, H15 1.084
C5: C4 1.449, C6 1.342, H16 1.085
C6: C5 1.342, C7 1.482, H17 1.088
C7: C6 1.482, C8 1.551, C10 1.552, H18 1.091
C8: C7 1.551, C9 1.543, H19 1.088, H20 1.090
C9: C8 1.543, C10 1.544, H21 1.087, H22 1.089
C10: C7 1.552, C9 1.544, H23 1.090, H24 1.086

Double bonds: C3=C4, C5=C6

SMILES: CS/C=C\C=C\C1CCC1